Calculated geometry (gas phase, Å, at the energy minimum)

49
C17H25N5O2
H -0.0899 -2.2158 -5.5161
H 1.4847 -0.4738 0.8888
H 0.8276 -2.1808 -1.1743
H -2.7623 -0.6022 -3.4817
H -1.2624 0.9949 -1.3985
N 2.7547 -0.6462 2.8441
C 0.5906 -0.0900 0.3887
H 2.6011 -1.2776 3.6203
H 1.5776 3.3161 -1.3156
C 0.6521 0.4700 3.3622
H -1.3264 1.3802 7.0798
C -1.9943 -0.0559 -4.0321
H -0.6579 -2.1720 -3.1781
C -0.0666 -1.3600 -3.6400
H 0.1988 2.6969 -2.2416
C 2.1143 0.6431 3.1357
C 0.6251 -0.0505 -1.1169
H 2.2774 1.2946 2.2738
C -1.6093 -0.8172 -5.3234
N -0.4353 0.3064 1.0427
H -1.6156 -0.1663 -6.1964
H -2.3172 -1.6292 -5.5090
H 1.9507 -0.6620 -3.5858
H 0.1589 2.6070 -0.4867
C 1.4851 1.1964 -1.4320
H 1.8134 -2.4079 -3.4095
C -1.7431 0.3845 6.9313
N -1.5168 0.2349 3.1515
H -2.4513 0.1294 2.7930
C -0.3653 0.3123 2.4265
N -0.2367 -1.3141 -5.0847
H 2.5219 1.1451 4.0161
H -1.3948 -0.7435 -1.3174
C -1.1840 0.3160 4.4625
C -0.6992 -0.0442 -3.2259
C -2.2078 0.2465 5.5126
C 1.3551 -1.4563 -3.1336
C 0.8145 2.5449 -1.3543
H -0.0493 0.7450 -3.6223
H -2.5833 0.2260 7.5992
H -2.3796 0.9411 -4.2367
C 1.3437 -1.3196 -1.6091
O 2.6645 1.0923 -1.6827
H 3.7561 -0.5235 2.7606
O -3.3749 0.0929 5.1977
H -0.9436 -0.3248 7.1358
N 0.1209 0.4663 4.6210
H 2.3618 -1.3200 -1.2224
C -0.7838 0.0704 -1.7174

Structure: CC(=O)c1nc(CN)c(/N=C/[C@@]2(C(C)=O)CC[C@@H]3NCC[C@H]3C2)[nH]1

49
C17H25N5O2
N 2.7317 3.5076 0.2155
H 2.3064 0.0506 -2.8850
C 1.7969 3.9753 1.2686
C 0.7736 0.0284 -1.3464
H 0.7087 -2.9961 1.4060
H 3.3013 -1.6646 -1.5604
C -1.6078 -2.4049 0.1456
C -0.2306 -0.6244 -2.2956
H 3.4307 2.1595 -2.2019
H -3.2807 0.1715 -0.6698
C 1.5100 -1.0749 -0.5705
C 2.3114 -2.0789 -1.3627
H 0.2272 2.7136 2.1605
O -4.7924 0.4355 1.3757
H -0.2563 3.5328 0.6759
C -4.2229 -0.5672 1.7732
C 1.0916 1.8925 0.3186
H 0.0413 -0.5680 -3.3502
H 1.8483 -2.3085 -2.3218
C -3.1834 -1.1803 0.9407
N -2.4563 -2.2458 1.2097
C 0.5748 3.0363 1.1814
H -0.6231 1.6225 -0.9463
C 0.0772 1.0039 -0.3749
C 1.7843 0.7722 -2.2547
O 1.4657 -1.1317 0.6376
C -0.6844 -3.5798 0.0466
H 1.7502 1.2697 0.9275
H -0.4950 0.4403 0.3597
N -1.3514 -1.1834 -2.0682
H -1.2812 -4.4776 -0.1244
H -3.6282 -1.2254 3.7079
H 1.3165 3.2012 -1.3520
N 0.1598 -3.8249 1.2098
C 1.9724 2.6344 -0.6664
H -0.0543 -3.4638 -0.8365
H -4.7956 -2.2662 2.9266
H 3.4064 1.0602 -0.8257
H 2.4249 -2.9836 -0.7716
H 2.2834 3.9036 2.2405
H 1.2034 1.4061 -2.9316
C 2.7742 1.6523 -1.4928
N -2.8539 -0.6462 -0.2684
H 1.5007 5.0158 1.1218
C -1.8332 -1.3948 -0.7715
C -4.5228 -1.2245 3.0867
H 3.1454 4.2833 -0.2810
H -0.4375 -3.9652 2.0147
H -5.3271 -0.6884 3.5795

Structure: CC(=O)c1nc(CN)c(/N=C\[C@@]2(C(C)=O)CC[C@@H]3NCC[C@H]3C2)[nH]1